# Conformers, computed (isolated molecules, atoms numbered as in the SMILES, hydrogens last, machine-learned potential, ±0.004 eV)

## CO/C(COC(F)(F)F)=N/CC(F)(F)F

conformer,shape,ΔE (eV)
1,C1-O2-C3-C4 -177°; O2-C3-C4-O5 -124°; C3-C4-O5-C6 -173°; C4-O5-C6-F7 -59°; C3-N10-C11-C12 146°,0.000
2,C1-O2-C3-C4 179°; O2-C3-C4-O5 112°; C3-C4-O5-C6 178°; C4-O5-C6-F7 179°; C3-N10-C11-C12 -105°,0.010
3,C1-O2-C3-C4 -178°; O2-C3-C4-O5 -123°; C3-C4-O5-C6 79°; C4-O5-C6-F7 180°; C3-N10-C11-C12 107°,0.012
4,C1-O2-C3-C4 -180°; O2-C3-C4-O5 -125°; C3-C4-O5-C6 82°; C4-O5-C6-F7 63°; C3-N10-C11-C12 -119°,0.031
5,C1-O2-C3-C4 -179°; O2-C3-C4-O5 58°; C3-C4-O5-C6 81°; C4-O5-C6-F7 59°; C3-N10-C11-C12 -93°,0.042

## CO/C(COC(F)(F)F)=N\CC(F)(F)F

conformer,shape,ΔE (eV)
1,C1-O2-C3-C4 -3°; O2-C3-C4-O5 -63°; C3-C4-O5-C6 169°; C4-O5-C6-F7 177°; C3-N10-C11-C12 -175°,0.000
2,C1-O2-C3-C4 2°; O2-C3-C4-O5 -57°; C3-C4-O5-C6 -71°; C4-O5-C6-F7 -174°; C3-N10-C11-C12 -176°,0.015
3,C1-O2-C3-C4 -9°; O2-C3-C4-O5 -65°; C3-C4-O5-C6 168°; C4-O5-C6-F7 57°; C3-N10-C11-C12 -111°,0.037
4,C1-O2-C3-C4 7°; O2-C3-C4-O5 54°; C3-C4-O5-C6 72°; C4-O5-C6-F7 55°; C3-N10-C11-C12 99°,0.052

## CC(=O)/C(=C/CCO)C1CC1

conformer,shape,ΔE (eV)
1,C1-C2-C4-C5 158°; C4-C5-C6-C7 -118°; C5-C6-C7-O8 62°; C6-C7-O8-H20 -65°; C2-C4-C9-C10 -63°,0.000
2,C1-C2-C4-C5 11°; C4-C5-C6-C7 -109°; C5-C6-C7-O8 65°; C6-C7-O8-H20 -53°; C2-C4-C9-C10 60°,0.024
3,C1-C2-C4-C5 -9°; C4-C5-C6-C7 135°; C5-C6-C7-O8 60°; C6-C7-O8-H20 71°; C2-C4-C9-C10 -67°,0.039
4,C1-C2-C4-C5 -160°; C4-C5-C6-C7 118°; C5-C6-C7-O8 176°; C6-C7-O8-H20 -179°; C2-C4-C9-C10 62°,0.058